A distorted molecule, calculated positions (Å), displacements from the relaxed shape (Å), forces (meV/Å, ±9) and work on the way back, half of force times distance (meV). Atoms in the order of the SMILES, hydrogens last

# O[C@@H]1C[C@@H]1/C=C\S

{"atoms": ["O", "C", "C", "C", "C", "C", "S", "H", "H", "H", "H", "H", "H", "H", "H"],
 "positions": [[-0.257, -1.034, -1.459], [-0.341, 0.15, -1.349], [0.904, 1.053, -1.604], [0.138, 0.877, 0.072], [0.692, 0.143, 0.98], [0.008, -0.835, 1.735], [-1.685, -0.759, 1.603], [-0.892, -1.31, -0.847], [-1.291, 0.642, -1.694], [1.667, 0.591, -1.558], [0.833, 1.964, -2.092], [-0.217, 1.902, 0.292], [1.994, 0.147, 0.836], [0.486, -1.357, 2.377], [-1.983, -1.693, 2.247]],
 "displacements": [[0.103, 0.044, 0.051], [0.075, -0.15, -0.019], [0.025, 0.028, -0.154], [-0.08, -0.037, 0.17], [-0.1, 0.11, 0.034], [-0.031, -0.096, 0.002], [0.032, 0.004, 0.015], [0.026, 0.169, -0.012], [0.017, -0.138, 0.019], [-0.073, 0.198, 0.053], [-0.067, -0.022, -0.151], [0.055, 0.093, 0.025], [0.129, 0.131, -0.253], [0.017, 0.007, -0.126], [-0.071, 0.14, -0.116]],
 "forces": [[1885.0, -10381.0, -1511.0], [-43.0, 15116.0, 870.0], [-11630.0, 2369.0, 3157.0], [-3399.0, 5711.0, -9212.0], [6803.0, -6675.0, 5320.0], [-6.0, 6037.0, -5448.0], [103.0, 5267.0, -3726.0], [-1519.0, -2221.0, 1361.0], [653.0, -268.0, 192.0], [10109.0, -5796.0, 297.0], [-280.0, 1443.0, -526.0], [-389.0, -849.0, -231.0], [-3618.0, -539.0, 1438.0], [2853.0, -3749.0, 4286.0], [-1526.0, -5466.0, 3735.0]],
 "work": [[170.0], [1144.0], [355.0], [753.0], [617.0], [295.0], [16.0], [216.0], [-26.0], [935.0], [-33.0], [53.0], [451.0], [259.0], [545.0]]}

Sum of the work: 5748 meV. Energy above the relaxed shape: 5687 meV